**Calculated conformers of C=C[C@@H]1C[C@@H](S(N)(=O)=O)[C@H](F)CN[C@@H]2CC[C@@](F)(SC)[C@@H]12 (isolated molecules, atoms numbered as in the SMILES, hydrogens last, machine-learned potential, ±0.1 kcal/mol)**

| conformer | shape | energy above the lowest (kcal/mol) |
| --- | --- | --- |
| 1 | C1-C2-C3-C4 -112°; C4-C5-S6-N7 -168°; C5-S6-N7-H29 -56°; C16-C17-S19-C20 -61° | 0.00 |
| 2 | C1-C2-C3-C4 -4°; C4-C5-S6-N7 -159°; C5-S6-N7-H29 147°; C16-C17-S19-C20 -59° | 0.68 |
| 3 | C1-C2-C3-C4 111°; C4-C5-S6-N7 -165°; C5-S6-N7-H29 -57°; C16-C17-S19-C20 -51° | 1.26 |
| 4 | C1-C2-C3-C4 -112°; C4-C5-S6-N7 -163°; C5-S6-N7-H29 145°; C16-C17-S19-C20 -61° | 1.40 |
| 5 | C1-C2-C3-C4 -36°; C4-C5-S6-N7 64°; C5-S6-N7-H29 124°; C16-C17-S19-C20 -51° | 2.37 |